**Calculated conformers of C[Si](C)(C)[C@@H]([C@@H]1CCCCC[C@H]1Cl)n1ccnc1 (isolated molecules, atoms numbered as in the SMILES, hydrogens last, ±0.4 kJ/mol)**

conformer: shape, energy above the lowest (kJ/mol)
- 1: C1-Si2-C5-C6 -159°; Si2-C5-C6-C7 -56°; Si2-C5-N14-C15 -70°, 0.0
- 2: C1-Si2-C5-C6 174°; Si2-C5-C6-C7 49°; Si2-C5-N14-C15 -62°, 0.5
- 3: C1-Si2-C5-C6 53°; Si2-C5-C6-C7 -168°; Si2-C5-N14-C15 124°, 1.9
- 4: C1-Si2-C5-C6 -160°; Si2-C5-C6-C7 -56°; Si2-C5-N14-C15 107°, 2.9
- 5: C1-Si2-C5-C6 -98°; Si2-C5-C6-C7 -149°; Si2-C5-N14-C15 125°, 5.9